Tautomers (calculated, gas phase, 298.15 K, machine-learned potential, ±0.7 kcal/mol):

tautomer A                       tautomer B                        ΔH (A to B) (kcal/mol)  ΔG (A to B) (kcal/mol)
CC(=O)Oc1c[nH]c2cc(C(N)=O)ccc12  C=C(O)OC1=c2ccc(=C(N)O)cc2N=C1    60.5                    60.5
CC(=O)Oc1c[nH]c2cc(C(N)=O)ccc12  C=C(O)OC1=C2C=CC(C(N)=O)C=C2N=C1  58.6                    58.7
CC(=O)Oc1c[nH]c2cc(C(N)=O)ccc12  CC(=O)OC1=C2C=CC(C(=N)O)C=C2N=C1  44.9                    44.9
CC(=O)Oc1c[nH]c2cc(C(N)=O)ccc12  C=C(O)Oc1c[nH]c2cc(C(N)=O)ccc12   27.8                    28.0
CC(=O)OCC(O)CS(C)(=O)=O          C=C(O)OCC(O)CS(C)(=O)=O           26.0                    26.9
CC(=O)OC(N)(C#N)CC1CC1           C=C(O)OC(N)(C#N)CC1CC1            27.6                    27.9